# Conformers (computed, gas phase, atoms numbered as in the SMILES, hydrogens last, ±0.1 kcal/mol)

## C#C[C@@H]([C@@H](OC(N)=O)n1cncn1)[P@](CC(=O)OC)c1cnsc1

| conformer | shape | energy above the lowest (kcal/mol) |
| --- | --- | --- |
| 1 | C2-C3-C4-O5 174°; C3-C4-O5-C6 -155°; C4-O5-C6-N7 177°; O5-C6-N7-H28 16°; C3-C4-N9-C10 140° | 0.00 |
| 2 | C2-C3-C4-O5 -172°; C3-C4-O5-C6 -112°; C4-O5-C6-N7 -176°; O5-C6-N7-H28 -176°; C3-C4-N9-C10 -33° | 0.72 |
| 3 | C2-C3-C4-O5 63°; C3-C4-O5-C6 -149°; C4-O5-C6-N7 180°; O5-C6-N7-H28 -8°; C3-C4-N9-C10 127° | 1.70 |
| 4 | C2-C3-C4-O5 -52°; C3-C4-O5-C6 -81°; C4-O5-C6-N7 178°; O5-C6-N7-H28 9°; C3-C4-N9-C10 -70° | 3.25 |
| 5 | C2-C3-C4-O5 175°; C3-C4-O5-C6 -141°; C4-O5-C6-N7 180°; O5-C6-N7-H28 -169°; C3-C4-N9-C10 -68° | 5.87 |

## C#C[C@@H]([C@H](OC(N)=O)n1cncn1)[P@@](CC(=O)OC)c1cnsc1

| conformer | shape | energy above the lowest (kcal/mol) |
| --- | --- | --- |
| 1 | C2-C3-C4-O5 56°; C3-C4-O5-C6 123°; C4-O5-C6-N7 -179°; O5-C6-N7-H28 167°; C3-C4-N9-C10 100° | 0.00 |
| 2 | C2-C3-C4-O5 53°; C3-C4-O5-C6 123°; C4-O5-C6-N7 179°; O5-C6-N7-H28 167°; C3-C4-N9-C10 86° | 1.14 |
| 3 | C2-C3-C4-O5 -55°; C3-C4-O5-C6 157°; C4-O5-C6-N7 -179°; O5-C6-N7-H28 -10°; C3-C4-N9-C10 -137° | 1.18 |
| 4 | C2-C3-C4-O5 -55°; C3-C4-O5-C6 156°; C4-O5-C6-N7 180°; O5-C6-N7-H28 -13°; C3-C4-N9-C10 -135° | 1.38 |
| 5 | C2-C3-C4-O5 44°; C3-C4-O5-C6 146°; C4-O5-C6-N7 178°; O5-C6-N7-H28 -175°; C3-C4-N9-C10 -147° | 2.95 |

## C=C/N=C/C=C/[C@@H]1CO1

| conformer | shape | energy above the lowest (kcal/mol) |
| --- | --- | --- |
| 1 | C1-C2-N3-C4 180°; N3-C4-C5-C6 -179°; C5-C6-C7-C8 -149° | 0.00 |
| 2 | C1-C2-N3-C4 180°; N3-C4-C5-C6 180°; C5-C6-C7-C8 67° | 0.76 |
| 3 | C1-C2-N3-C4 -179°; N3-C4-C5-C6 -4°; C5-C6-C7-C8 -151° | 2.40 |
| 4 | C1-C2-N3-C4 -180°; N3-C4-C5-C6 2°; C5-C6-C7-C8 69° | 2.57 |

## C=C/N=C/C=C\[C@@H]1CO1

| conformer | shape | energy above the lowest (kcal/mol) |
| --- | --- | --- |
| 1 | C1-C2-N3-C4 -179°; N3-C4-C5-C6 180°; C5-C6-C7-C8 -150° | 0.00 |
| 2 | C1-C2-N3-C4 179°; N3-C4-C5-C6 -180°; C5-C6-C7-C8 80° | 0.65 |
| 3 | C1-C2-N3-C4 -179°; N3-C4-C5-C6 17°; C5-C6-C7-C8 -140° | 1.09 |
| 4 | C1-C2-N3-C4 180°; N3-C4-C5-C6 -179°; C5-C6-C7-C8 -78° | 1.82 |

## C=CN1CCO[C@@H](N(C)C)C1

| conformer | shape | energy above the lowest (kcal/mol) |
| --- | --- | --- |
| 1 | C1-C2-N3-C4 9°; O6-C7-N8-C9 -69° | 0.00 |
| 2 | C1-C2-N3-C4 143°; O6-C7-N8-C9 -69° | 2.14 |
| 3 | C1-C2-N3-C4 -10°; O6-C7-N8-C9 -67° | 2.19 |
| 4 | C1-C2-N3-C4 9°; O6-C7-N8-C9 179° | 2.23 |
| 5 | C1-C2-N3-C4 -144°; O6-C7-N8-C9 178° | 2.27 |